Computed geometry (isolated molecules, Å, at the energy minimum)

23
C7H12O3S
C 0.0824 3.7149 0.8928
H 0.3019 -1.5664 1.1985
C -0.5249 -1.0965 0.6608
C 1.4297 0.0876 -0.5082
S 0.8203 -1.7842 -2.2280
H -0.7738 -3.4502 -1.9319
C -0.2256 -2.8351 -1.2142
C -1.1810 -2.1029 -0.2845
O -0.5150 1.4103 1.9756
H 1.6332 0.8673 -1.2415
H 2.0973 0.2227 0.3443
H -1.2527 -0.7964 1.4128
H 0.3901 4.5009 0.2131
O 0.1682 2.5001 0.1386
H 0.7411 3.6714 1.7559
H -0.6494 0.3460 -0.9335
H -1.9388 -1.5874 -0.8794
H 0.4408 -3.4932 -0.6550
H -0.9374 3.8761 1.2315
C -0.0324 0.1637 -0.0507
O 1.7994 -1.1880 -1.0323
H -1.7046 -2.8534 0.3123
C -0.1688 1.3925 0.8231

Structure: COC(=O)[C@@H]1CCCSOC1

23
C5H11BN2O4
C -3.7274 1.2817 -0.7963
N 0.5902 -0.7026 -0.8180
H 1.7311 1.6332 0.0645
H 4.1075 -2.1897 1.2881
H -0.3615 1.6105 1.2252
H 0.5857 -0.0773 -1.6204
H -3.9185 0.8643 -1.7808
C -0.5085 -0.2640 0.0587
B 2.5952 -1.5705 0.2562
H -4.6082 1.2100 -0.1696
H 0.0660 0.1506 2.1175
C 0.1307 0.6425 1.1500
H -0.9899 -1.1243 0.5179
C 1.5904 0.7506 0.6934
H 1.6154 -2.7352 -0.8911
H -3.4112 2.3159 -0.9013
O 3.6076 -1.3833 1.1593
O 2.3870 -2.7924 -0.3177
N 1.7815 -0.4549 -0.0837
O -2.7157 0.5193 -0.1236
O -1.3123 1.0381 -1.7986
C -1.5337 0.4927 -0.7460
H 2.2987 0.7850 1.5165

Structure: COC(=O)[C@@H]1CCN(B(O)O)N1

45
C14H24N4O3
H 0.0563 3.2371 -0.0266
N -3.2945 0.8987 0.1490
N -0.3054 1.1675 0.4387
H 1.1642 3.1971 2.4896
H 1.2569 -2.2706 3.9062
C 1.2996 0.4611 -1.9358
H -3.9427 1.4626 2.0472
H 2.1321 -0.9024 3.1753
C 2.0244 -1.9838 3.1968
H -2.7681 0.9132 -1.8570
H 3.4474 -0.7757 -1.4377
C 2.8214 -1.4010 -2.0840
C -3.2585 1.8181 1.2787
H 1.8421 0.8526 -2.7984
N 0.5823 1.1334 2.4747
H 1.0990 -3.5112 -0.2876
C 2.7586 -2.8146 -1.5448
H 2.9723 -2.4565 3.4365
H -0.6291 0.4961 -2.8584
H -5.0241 1.7865 -0.7296
C -4.6552 0.8184 -0.3561
H -0.2714 -0.6149 1.5932
H -1.0925 -0.3870 -0.6170
H -4.7102 0.0913 -1.1642
O 3.5583 -1.9340 1.0399
H -2.3029 2.3832 -1.0049
O 0.9614 -1.5063 -0.7390
H 2.3638 -3.4933 -2.2971
O 1.5520 -2.4466 1.9181
H -3.5675 2.8336 0.9841
C -0.9805 0.6854 -0.7560
C 1.7579 -2.6521 -0.4118
C 0.6971 2.3966 1.9435
C -0.1363 0.9563 -2.0008
H -0.1149 2.0345 -2.1834
H 3.1691 -1.3431 -3.1129
H -5.3170 0.4913 0.4441
C 2.4216 -2.3135 0.9156
C 0.1555 2.4391 0.6868
C -2.3745 1.2869 -0.9101
H -2.2631 1.8730 1.7088
N 1.4194 -0.9886 -2.0394
C -0.0236 0.4311 1.5405
H 1.7992 0.8208 -1.0280
H 3.7200 -3.1707 -1.1867

Structure: COC(=O)[C@@H]1CCN(CC[C@H](CN(C)C)n2ccnc2)O1

46
C16H22N4O4
H -1.4495 -1.0226 -2.3590
C -0.6325 -1.2331 1.6427
H 1.2016 -2.1503 -0.2886
C -0.9066 0.1467 -0.5448
O 2.9292 -2.7217 1.1424
H -0.0967 3.4780 -2.5672
H 1.0202 -2.8636 2.8706
H 0.0060 2.4567 -3.9861
H -1.0347 2.2665 -0.4773
C -3.1838 1.4166 0.7242
C 0.3382 -0.4354 -1.2004
C -0.0732 2.4370 -2.8968
O 0.1790 -0.9671 2.6801
C 3.9812 -1.0925 2.1528
H 0.5779 -0.0735 -3.3117
H -1.5260 0.8455 -3.1061
C 0.5248 -2.1097 3.4765
H -2.2113 2.4127 -2.8147
C -1.0941 0.0399 0.9700
H -2.7280 2.2936 1.2104
H 1.2960 2.0354 -1.2656
O -1.0061 -2.3503 1.3762
H -3.1043 -0.7154 0.9110
C 3.0345 -1.3957 1.2335
H -2.7134 0.1550 2.3996
N 3.8844 -3.2555 2.0841
C 1.0582 0.2267 -2.3773
H 2.0608 -0.1993 -2.4024
N 4.4587 -2.2887 2.6343
C -1.3867 1.7574 -2.5254
C -1.0004 -1.0989 -1.3799
C -1.5322 1.4554 -1.0388
C 2.1665 -0.5062 0.4183
N -2.9581 1.4144 -0.7121
C -2.5893 0.1566 1.3150
O 2.3172 0.7013 0.4693
H -0.5513 0.8674 1.4325
H -1.1834 -2.0255 -0.8560
C 1.1540 1.7497 -2.3065
N 1.2390 -1.1442 -0.3225
H -3.4084 2.2190 -1.1282
H 4.3372 -0.1395 2.4916
H 2.0427 2.0841 -2.8433
H 1.1900 -1.7352 4.2461
H -0.3708 -2.5410 3.9163
H -4.2564 1.4490 0.9131

Structure: COC(=O)[C@@H]1CCN[C@@H]2CCCC[C@]3(NC(=O)c4cnno4)C[C@@]213

46
C16H22N4O4
N 0.4115 1.0449 -2.8262
H 0.9564 -2.3495 0.3508
H 3.6362 -0.6597 3.0281
C -0.0607 -0.8900 1.5880
H 2.5193 1.9738 -1.3975
H 4.9939 -0.4233 1.9177
H 3.5892 0.6177 -1.7696
H 2.2436 1.2969 -3.7564
C 0.4438 0.6302 -0.4112
H -0.0886 0.8854 -3.6906
N -5.9625 0.5224 0.2140
H 1.8758 -0.9396 -0.8355
C -0.4084 0.3462 0.8008
H 0.4898 -1.5542 -2.2403
C 2.7756 0.1822 0.6806
C -0.0721 -2.1088 0.6220
H -1.1694 -1.3068 -2.6871
C -0.2802 0.3991 -1.7154
C -5.1097 1.6285 1.8700
H -1.2619 0.8684 -1.6653
C 0.2315 1.7020 0.6234
C 2.5451 0.9166 -1.6622
N -6.2449 1.2506 1.1911
O 3.2212 -1.0402 1.0287
H -0.9170 -3.0422 -1.0829
H 4.4186 -2.0781 2.2740
H -2.3203 -0.0920 -0.0751
H -1.9563 -1.8375 -0.4381
C 4.1289 -1.0429 2.1377
O 3.1254 1.1868 1.2470
H -0.4389 -2.9787 1.1695
C -0.4529 -1.1421 -1.8774
C -4.0643 1.0644 1.2209
O -4.5266 0.3646 0.1833
H 1.0916 1.9790 1.2108
C -2.6041 1.1215 1.5092
C 1.8827 0.1049 -0.5354
H -5.1283 2.2539 2.7406
H 1.9629 -0.3716 -3.2676
C -0.9087 -2.0259 -0.6821
H -0.4732 2.4978 0.4345
C 1.8133 0.6766 -2.9708
O -2.2019 1.7353 2.4789
N -1.8397 0.4612 0.6115
H 0.9174 -0.8089 2.0597
H -0.7833 -1.0192 2.3942

Structure: COC(=O)[C@@H]1CCN[C@H]2CCCC[C@@]3(NC(=O)c4cnno4)C[C@@]213